Relaxed molecules: computed positions (Å); atoms in no particular order

atom x y z
H1 0.732 3.614 -1.798
C2 0.567 -2.225 -2.002
C3 0.197 3.215 -0.955
H4 2.462 -1.941 0.959
O5 -0.221 -1.016 0.307
H6 -1.294 -1.213 2.079
H7 0.892 -2.687 -2.922
H8 0.970 -3.922 -0.827
C9 0.090 1.847 -0.559
C10 0.194 -2.351 0.466
S11 1.522 -2.535 1.705
C12 -0.516 3.928 -0.048
C13 -0.922 -0.500 1.354
C14 -1.161 0.810 1.464
H15 -0.624 -2.949 0.882
C16 -0.684 1.831 0.566
H17 0.204 -1.209 -2.042
H18 0.526 0.987 -1.030
O19 -1.060 3.106 0.885
H20 -0.723 4.975 0.069
C21 0.610 -2.902 -0.858
H22 -1.760 1.138 2.300

Bonds of each atom but hydrogen, with their lengths:
C2: H7 1.080, H17 1.080, C21 1.330
C3: H1 1.075, C9 1.428, C12 1.356
O5: C10 1.407, C13 1.362
C9: C3 1.428, C16 1.366, H18 1.073
C10: O5 1.407, S11 1.826, H15 1.095, C21 1.493
S11: H4 1.339, C10 1.826
C12: C3 1.356, O19 1.357, H20 1.074
C13: O5 1.362, H6 1.083, C14 1.336
C14: C13 1.336, C16 1.441, H22 1.079
C16: C9 1.366, C14 1.441, O19 1.367
O19: C12 1.357, C16 1.367
C21: C2 1.330, H8 1.082, C10 1.493

Double bonds: C2=C21, C13=C14
Aromatic bonds: C3:C9, C3:C12, C9:C16, C12:O19, C16:O19

SMILES: C=C[C@@H](S)O/C=C\c1ccco1

Atoms in the order of the SMILES: C2, C21, C10, S11, O5, C13, C14, C16, C9, C3, C12, O19

atom x y z
O1 -2.287 -0.498 -1.655
O2 0.372 1.581 1.403
O3 0.518 -0.125 -0.458
H4 2.198 1.169 2.296
C5 0.095 0.562 -1.673
H6 0.475 -2.627 0.857
H7 0.939 0.473 -2.353
H8 -0.951 -2.292 1.875
C9 0.130 -2.203 1.797
O10 0.514 -0.821 1.879
O11 -1.638 0.177 0.875
H12 2.276 1.589 0.567
H13 0.609 -2.703 2.630
B14 -1.224 -0.038 -2.340
H15 1.909 2.847 1.773
C16 1.786 1.802 1.514
P17 -0.177 0.202 0.913
H18 -2.071 -0.346 -4.046
O19 -1.228 -0.040 -3.704
H20 -0.032 1.627 -1.454
H21 -2.216 -0.340 -0.695

Bonds of each atom but hydrogen, with their lengths:
O1: B14 1.346, H21 0.976
O2: C16 1.435, P17 1.563
O3: C5 1.458, P17 1.571
C5: O3 1.458, H7 1.088, B14 1.595, H20 1.095
C9: H6 1.087, H8 1.087, O10 1.437, H13 1.083
O10: C9 1.437, P17 1.568
O11: P17 1.462
B14: O1 1.346, C5 1.595, O19 1.364
C16: O2 1.435, H4 1.087, H12 1.087, H15 1.084
P17: O2 1.563, O3 1.571, O10 1.568, O11 1.462
O19: B14 1.364, H18 0.960

Double bond: O11=P17

SMILES: COP(=O)(OC)OCB(O)O

Atoms in the order of the SMILES: C16, O2, P17, O11, O10, C9, O3, C5, B14, O1, O19